# Acidities (computed, isolated molecules, 298.15 K, ±0.02 eV)

## Nc1ncc(C=O)cn1

ion formed	atom	deprotonation enthalpy (eV)
[NH-]c1ncc(C=O)cn1	N	14.957

## Nc1ncc(CO)cn1

ion formed	atom	deprotonation enthalpy (eV)
[NH-]c1ncc(CO)cn1	N	15.450
Nc1ncc(C[O-])cn1	O	15.831

## Nc1ncc(F)cn1

ion formed	atom	deprotonation enthalpy (eV)
[NH-]c1ncc(F)cn1	N	15.599

## O=C(O)c1cnc(Br)nc1

ion formed	atom	deprotonation enthalpy (eV)
O=C([O-])c1cnc(Br)nc1	O	14.113

## O=C(O)c1cnc(C(=O)O)nc1

ion formed	atom	deprotonation enthalpy (eV)
O=C([O-])c1cnc(C(=O)O)nc1	O	13.901
O=C(O)c1cnc(C(=O)[O-])nc1	O	14.624

## O=C(O)c1cnc(C(F)(F)F)nc1

ion formed	atom	deprotonation enthalpy (eV)
O=C([O-])c1cnc(C(F)(F)F)nc1	O	14.011